**Bond dissociation enthalpies, computed (gas phase, 298.15 K, some bonds left out, ±0.02 eV)**

C#CCOC(=O)C(N)C(=O)O

| bond | radicals formed | bond dissociation enthalpy (eV) |
| --- | --- | --- |
| C-C | [C]#C + [CH2]OC(=O)C(N)C(=O)O | 5.274 |
| C-O | C#C[CH2] + NC(C([O])=O)C(=O)O | 3.304 |
| C-O | C#CC[O] + NC([C]=O)C(=O)O | 4.349 |
| C-C | C#CCO[C]=O + N[CH]C(=O)O | 3.105 |
| C-N | C#CCOC(=O)[CH]C(=O)O + amino radical, [NH2] | 3.445 |
| C-C | C#CCOC(=O)[CH]N + O=[C]O | 3.073 |
| C-O | C#CCOC(=O)C(N)[C]=O + hydroxyl radical, [OH] | 4.742 |
| C-H | [C]#CCOC(=O)C(N)C(=O)O + hydrogen atom, [H] | 5.800 |
| C-H | C#C[CH]OC(=O)C(N)C(=O)O + hydrogen atom, [H] | 3.838 |
| C-H | C#CCOC(=O)[C](N)C(=O)O + hydrogen atom, [H] | 3.302 |
| N-H | C#CCOC(=O)C([NH])C(=O)O + hydrogen atom, [H] | 4.500 |

C#CCOC(=O)C(N)C(C)(C)C

| bond | radicals formed | bond dissociation enthalpy (eV) |
| --- | --- | --- |
| C-C | [C]#C + [CH2]OC(=O)C(N)C(C)(C)C | 5.257 |
| C-O | C#CC[O] + CC(C)(C)C(N)[C]=O | 4.307 |
| C-C | C#CCO[C]=O + CC(C)(C)[CH]N | 3.777 |
| C-N | C#CCOC(=O)[CH]C(C)(C)C + amino radical, [NH2] | 3.502 |
| C-C | C#CCOC(=O)[CH]N + tert-butyl radical, C[C](C)C | 2.926 |
| C-C | C#CCOC(=O)C(N)[C](C)C + methyl radical, [CH3] | 3.770 |
| C-H | [C]#CCOC(=O)C(N)C(C)(C)C + hydrogen atom, [H] | 5.794 |
| C-H | C#C[CH]OC(=O)C(N)C(C)(C)C + hydrogen atom, [H] | 3.799 |
| C-H | C#CCOC(=O)[C](N)C(C)(C)C + hydrogen atom, [H] | 3.506 |
| N-H | C#CCOC(=O)C([NH])C(C)(C)C + hydrogen atom, [H] | 4.377 |
| C-H | C#CCOC(=O)C(N)C([CH2])(C)C + hydrogen atom, [H] | 4.444 |